Proton affinities, computed (isolated molecules, 298.15 K, ±0.5 kcal/mol):

**[N-]=[N+]=NCC(=O)CC=O**

ion formed,atom,proton affinity (kcal/mol)
[N-]=[N+]=NCC(=[OH+])CC=O,O,196.8
[N-]=[N+]=NCC(=O)CC=[OH+],O,196.5

**C=Cc1cnnnc1OCC**

ion formed,atom,proton affinity (kcal/mol)
C=Cc1cn[nH+]nc1OCC,N,221.4
C=Cc1c[nH+]nnc1OCC,N,219.8
C=Cc1cnn[nH+]c1OCC,N,213.3
C=Cc1cnnnc1[OH+]CC,O,175.8

**C=CC(C#N)(Sc1ccns1)c1nnns1**

ion formed,atom,proton affinity (kcal/mol)
C=CC(C#N)(Sc1cc[nH+]s1)c1nnns1,N,208.7
C=CC(C#N)(Sc1ccns1)c1[nH+]nns1,N,199.2
C=CC(C#N)(Sc1ccns1)c1n[nH+]ns1,N,198.4
C=CC(C#N)(Sc1ccns1)c1nn[nH+]s1,N,192.1
C=CC(C#[NH+])(Sc1ccns1)c1nnns1,N,184.7
C=CC(C#N)([SH+]c1ccns1)c1nnns1,S,181.1